Relaxed molecules: calculated positions (Å); atoms in the order of the SMILES, hydrogens last

FCCN=C=S:

Bonds of each atom but hydrogen, with their lengths:
F1: C2 1.381
C2: F1 1.381, C3 1.510, H7 1.090, H8 1.088
C3: C2 1.510, N4 1.433, H9 1.090, H10 1.089
N4: C3 1.433, C5 1.195
C5: N4 1.195, S6 1.574
S6: C5 1.574

10
FCCN=C=S
F 0.077 -0.699 -1.614
C -0.662 -0.928 -0.470
C -0.679 0.323 0.375
N 0.632 0.651 0.853
C 1.722 0.940 0.457
S 3.197 1.333 0.074
H -1.678 -1.190 -0.765
H -0.204 -1.756 0.067
H -1.068 1.157 -0.210
H -1.335 0.167 1.230

C[Si](C)(C)/C=C/c1cccc(S(C)(=O)=O)c1:

Bonds of each atom but hydrogen, with their lengths:
C1: Si2 1.867, H17 1.091, H18 1.092, H19 1.090
Si2: C1 1.867, C3 1.868, C4 1.867, C5 1.864
C3: Si2 1.868, H20 1.091, H21 1.091, H22 1.090
C4: Si2 1.867, H23 1.091, H24 1.090, H25 1.091
C5: Si2 1.864, C6 1.344, H26 1.088
C6: C5 1.344, C7 1.471, H27 1.086
C7: C6 1.471, C8 1.398, C16 1.399
C8: C7 1.398, C9 1.390, H28 1.083
C9: C8 1.390, C10 1.389, H29 1.080
C10: C9 1.389, C11 1.395, H30 1.079
C11: C10 1.395, S12 1.766, C16 1.385
S12: C11 1.766, C13 1.767, O14 1.434, O15 1.433
C13: S12 1.767, H31 1.087, H32 1.087, H33 1.086
O14: S12 1.434
O15: S12 1.433
C16: C7 1.399, C11 1.385, H34 1.081

34
C[Si](C)(C)/C=C/c1cccc(S(C)(=O)=O)c1
C -1.230 1.237 3.738
Si -2.196 0.981 2.161
C -3.423 -0.411 2.374
C -3.105 2.545 1.699
C -1.020 0.545 0.782
C 0.316 0.501 0.921
C 1.298 0.188 -0.128
C 2.653 0.440 0.107
C 3.618 0.193 -0.863
C 3.249 -0.333 -2.094
C 1.900 -0.606 -2.321
S 1.416 -1.324 -3.860
C 1.588 -3.058 -3.565
O 0.022 -1.054 -4.060
O 2.384 -0.953 -4.850
C 0.930 -0.352 -1.365
H -0.506 2.047 3.639
H -0.691 0.333 4.028
H -1.905 1.494 4.555
H -4.150 -0.175 3.153
H -3.975 -0.588 1.450
H -2.924 -1.341 2.647
H -3.835 2.815 2.464
H -2.414 3.380 1.580
H -3.642 2.421 0.758
H -1.433 0.332 -0.202
H 0.753 0.733 1.888
H 2.949 0.852 1.064
H 4.655 0.417 -0.662
H 3.973 -0.517 -2.873
H 2.625 -3.275 -3.324
H 1.299 -3.549 -4.491
H 0.924 -3.346 -2.755
H -0.104 -0.567 -1.596

CC(=O)O[C@@H]1CC[C@H](c2ccc([N+](=O)[O-])cc2)C1:

Bonds of each atom but hydrogen, with their lengths:
C1: C2 1.500, H19 1.088, H20 1.089, H21 1.084
C2: C1 1.500, O3 1.204, O4 1.348
O3: C2 1.204
O4: C2 1.348, C5 1.447
C5: O4 1.447, C6 1.520, C18 1.523, H22 1.087
C6: C5 1.520, C7 1.526, H23 1.092, H24 1.087
C7: C6 1.526, C8 1.548, H25 1.089, H26 1.091
C8: C7 1.548, C9 1.504, C18 1.555, H27 1.090
C9: C8 1.504, C10 1.395, C17 1.399
C10: C9 1.395, C11 1.389, H28 1.082
C11: C10 1.389, C12 1.384, H29 1.079
C12: C11 1.384, N13 1.467, C16 1.388
N13: C12 1.467, O14 1.222, O15 1.222
O14: N13 1.222
O15: N13 1.222
C16: C12 1.388, C17 1.385, H30 1.079
C17: C9 1.399, C16 1.385, H31 1.083
C18: C5 1.523, C8 1.555, H32 1.088, H33 1.090

33
CC(=O)O[C@@H]1CC[C@H](c2ccc([N+](=O)[O-])cc2)C1
C 1.616 3.224 -2.044
C 0.571 3.395 -0.982
O 0.275 4.436 -0.454
O -0.006 2.214 -0.681
C -1.019 2.255 0.352
C -0.358 2.243 1.721
C 0.134 0.804 1.846
C -1.005 -0.048 1.235
C -0.503 -1.298 0.566
C -0.784 -2.556 1.099
C -0.306 -3.714 0.499
C 0.459 -3.595 -0.648
N 0.965 -4.810 -1.295
O 1.636 -4.676 -2.308
O 0.688 -5.884 -0.782
C 0.760 -2.361 -1.208
C 0.276 -1.218 -0.593
C -1.759 0.925 0.285
H 1.175 2.769 -2.928
H 2.397 2.557 -1.682
H 2.041 4.190 -2.291
H -1.647 3.124 0.176
H -1.120 2.456 2.473
H 0.423 2.994 1.811
H 0.360 0.509 2.870
H 1.042 0.673 1.256
H -1.682 -0.346 2.036
H -1.384 -2.631 1.996
H -0.517 -4.693 0.901
H 1.361 -2.315 -2.103
H 0.500 -0.248 -1.019
H -1.810 0.559 -0.738
H -2.781 1.069 0.634

C[S@@](=O)N[C@@H](Cl)C(=O)O:

Bonds of each atom but hydrogen, with their lengths:
C1: S2 1.793, H10 1.088, H11 1.086, H12 1.087
S2: C1 1.793, O3 1.465, N4 1.690
O3: S2 1.465
N4: S2 1.690, C5 1.415, H13 1.015
C5: N4 1.415, Cl6 1.820, C7 1.518, H14 1.084
Cl6: C5 1.820
C7: C5 1.518, O8 1.200, O9 1.337
O8: C7 1.200
O9: C7 1.337, H15 0.966

15
C[S@@](=O)N[C@@H](Cl)C(=O)O
C 0.935 -2.448 0.670
S 0.287 -1.615 -0.779
O -0.941 -2.335 -1.124
N -0.029 -0.182 0.059
C -0.266 0.978 -0.715
Cl -1.844 0.994 -1.621
C -0.340 2.182 0.206
O -0.686 2.122 1.353
O 0.013 3.304 -0.429
H 0.158 -2.459 1.432
H 1.828 -1.939 1.020
H 1.160 -3.466 0.361
H -0.665 -0.270 0.845
H 0.500 1.099 -1.473
H -0.110 4.031 0.195